## Bonds broken and formed, calculated (isolated molecules, 298.15 K, bond dissociation enthalpies in kJ/mol, ±2 kJ/mol)

COc1nnccc1C + chloromethane (CCl) -> methane (C) + COc1nnccc1CCl; broken H-C in COc1nnccc1C 376.8, C-Cl in chloromethane (CCl) 349.7; formed H-C in methane (C) 438.0, C-Cl in COc1nnccc1CCl 295.8; ΔH 726.5 - 733.8 = -7.3 kJ/mol

COc1nncn1C + chlorine (ClCl) -> hydrogen chloride (Cl) + COc1nnc(Cl)n1C; broken H-C in COc1nncn1C 492.9, Cl-Cl in chlorine (ClCl) 242.0; formed H-Cl in hydrogen chloride (Cl) 431.1, C-Cl in COc1nnc(Cl)n1C 417.9; ΔH 734.9 - 849.0 = -114.1 kJ/mol

COc1nnco1 + hydrogen fluoride (F) -> fluoromethane (CF) + Oc1nnco1; broken C-O in COc1nnco1 263.3, F-H in hydrogen fluoride (F) 570.3; formed C-F in fluoromethane (CF) 461.5, O-H in Oc1nnco1 352.8; ΔH 833.6 - 814.3 = 19.3 kJ/mol

COc1nnn(CO)n1 + hydrogen ([H][H]) -> OCn1nnc(O)n1 + methane (C); broken O-C in COc1nnn(CO)n1 294.9, H-H in hydrogen ([H][H]) 435.4; formed O-H in OCn1nnc(O)n1 389.5, C-H in methane (C) 438.0; ΔH 730.3 - 827.5 = -97.2 kJ/mol

COc1nnns1 + ammonia (N) -> Nc1nnns1 + methanol (CO); broken C-O in COc1nnns1 449.1, N-H in ammonia (N) 448.6; formed C-N in Nc1nnns1 463.9, O-H in methanol (CO) 438.1; ΔH 897.7 - 902.0 = -4.3 kJ/mol